Table of single atoms of S and Zn, Zn4S18, computed

Start (Å):
S (-5.10, -3.37, 0.06); S (-2.72, -3.32, -0.06); Zn (-0.30, -3.36, -0.03); S (2.19, -3.30, -0.07); S (4.63, -3.28, 0.03); S (5.10, -1.55, -0.07); S (5.08, 0.96, 0.10); S (5.04, 3.45, -0.04); S (2.68, 3.29, -0.00); S (0.19, 3.36, -0.00); S (-2.10, 3.33, -0.01); Zn (-4.48, 3.40, 0.03); S (-5.10, 1.40, -0.06); S (-5.14, -0.90, 0.02); S (-4.94, -3.40, -2.50); S (-4.99, -3.31, -5.14); S (-4.98, 3.45, -2.56); S (-4.99, 3.28, -5.09); Zn (5.06, -3.32, -2.60); S (5.05, -3.42, -4.94); S (5.11, 3.35, -2.58); Zn (5.04, 3.36, -5.09)

Relaxed: Zn4S15 and S3
Energy released: 29.7 eV, ±2%

Relaxed positions (Å):
S -2.16 -0.85 0.71
S -1.67 -2.03 -0.96
Zn 0.36 -0.89 -1.34
S 1.54 -0.29 0.62
S 2.50 -2.00 1.03
S 4.14 -2.19 -0.10
S 4.11 1.85 1.56
S 3.34 2.95 0.21
S 1.42 3.02 0.17
S 0.02 1.95 -3.59
S -0.83 1.24 -1.89
Zn -2.45 -0.50 -2.53
S -5.29 0.03 0.01
S -4.11 -1.28 1.07
S -1.23 -0.96 -4.64
S -0.72 0.80 -5.26
S -5.67 -0.86 -1.79
S -4.48 0.08 -3.18
Zn 3.58 -0.66 -1.72
S 1.72 -1.44 -3.04
S 4.08 1.33 -2.56
Zn 2.12 0.80 -3.38